# Reaction thermochemistry (calculated, isolated molecules, 298.15 K, ±0.5 to 1.2 kcal/mol)

reaction	heat of reaction (kcal/mol)
C=CC(=O)CC(=O)c1ccc(C(F)(F)F)cc1 + CO (methanol) -> C=CC(O)(CC(=O)c1ccc(C(F)(F)F)cc1)OC	-9.1
C=CC(=O)CC(=O)c1ccc(C(F)(F)F)cc1 + CO (methanol) -> C=CC(=O)CC(O)(OC)c1ccc(C(F)(F)F)cc1	-10.9
C=CC(=O)CC(=O)c1ccc(C(F)(F)F)cc1 + BrBr (bromine) -> O=C(CC(=O)C(Br)CBr)c1ccc(C(F)(F)F)cc1	-26.0
C=CC(=O)CC(=O)c1ccc(C(F)(F)F)cc1 + O (water) -> C=CC(O)(O)CC(=O)c1ccc(C(F)(F)F)cc1	-5.3
C=CC(=O)CC(=O)c1ccc(C(F)(F)F)cc1 + C=CC=C (1,3-butadiene) -> O=C(CC(=O)C1CC=CCC1)c1ccc(C(F)(F)F)cc1	-38.8
C=CC(=O)CC(=O)c1ccc(C(F)(F)F)cc1 + NO (hydroxylamine) -> C=CC(=O)CC(=NO)c1ccc(C(F)(F)F)cc1 + O (water)	-11.0
C=CC(=O)CC(=O)c1ccc(C(F)(F)F)cc1 + Cl (hydrogen chloride) -> CC(Cl)C(=O)CC(=O)c1ccc(C(F)(F)F)cc1	-13.8
C=CC(=O)CC(=O)c1ccc(C(F)(F)F)cc1 + Cl (hydrogen chloride) -> O=C(CCCl)CC(=O)c1ccc(C(F)(F)F)cc1	-13.6
C#CN1CC(CN)CC1=O + ClCl (chlorine) -> C#CN1CC(C(N)Cl)CC1=O + Cl (hydrogen chloride)	-35.3
C#CN1CC(CN)CC1=O + [H][H] (hydrogen) -> C=CN1CC(CN)CC1=O	-51.6
C#CN1CC(CN)CC1=O + C (methane) -> C#CN1CC(C)CC1=O + CN (methylamine)	5.1
C#CN1CC(CN)CC1=O + ClCl (chlorine) -> C#CN1CC(CN)C(Cl)C1=O + Cl (hydrogen chloride)	-26.4
C#CC1CC(Br)CCC1=O + O (water) -> C#CC1CC(Br)CCC1(O)O	-10.0
C#CC1CC(Br)CCC1=O + CN (methylamine) -> C#CC1CC(Br)CCC1=NC + O (water)	-1.6
C#CC1CC(Br)CCC1=O -> C#CC1C=CCCC1=O + Br (hydrogen bromide)	18.3
C#CC1CC(Br)CCC1=O + C (methane) -> C#C (acetylene) + CC1CC(Br)CCC1=O	3.9
C#CC1CC(Br)CCC1=O + [H][H] (hydrogen) -> C=CC1CC(Br)CCC1=O	-41.7
C#CC1CC(Br)CCC1=O + ClCl (chlorine) -> C#CC1CC(Br)C(Cl)CC1=O + Cl (hydrogen chloride)	-28.9
C#CC1CC(Br)CCC1=O + Cl (hydrogen chloride) -> C#CC1CC(Cl)CCC1=O + Br (hydrogen bromide)	1.9
C#CC1CC(Br)CCC1=O + N (ammonia) -> C#CC1CC(N)CCC1=O + Br (hydrogen bromide)	4.5
COc1cccc(S(C)(=O)=O)c1N(C)C + O[N+](=O)[O-] (nitric acid) -> COc1ccc([N+](=O)[O-])c(S(C)(=O)=O)c1N(C)C + O (water)	-19.1
COc1cccc(S(C)(=O)=O)c1N(C)C + O[N+](=O)[O-] (nitric acid) -> COc1cc([N+](=O)[O-])cc(S(C)(=O)=O)c1N(C)C + O (water)	-29.2
COc1cccc(S(C)(=O)=O)c1N(C)C + ClCl (chlorine) -> COc1c(Cl)ccc(S(C)(=O)=O)c1N(C)C + Cl (hydrogen chloride)	-25.3
COc1cccc(S(C)(=O)=O)c1N(C)C + ClCl (chlorine) -> COc1cc(Cl)cc(S(C)(=O)=O)c1N(C)C + Cl (hydrogen chloride)	-28.6
COc1cccc(S(C)(=O)=O)c1N(C)C + ClCl (chlorine) -> COc1cccc(S(C)(=O)=O)c1N(C)CCl + Cl (hydrogen chloride)	-33.1
COc1cccc(S(C)(=O)=O)c1N(C)C + ClCl (chlorine) -> COc1cccc(S(=O)(=O)CCl)c1N(C)C + Cl (hydrogen chloride)	-24.2
CC1CC([N+](=O)[O-])C(=O)O1 + 3 [H][H] (hydrogen) -> CC1CC(N)C(=O)O1 + 2 O (water)	-109.5
CC1CC([N+](=O)[O-])C(=O)O1 + ClCl (chlorine) -> O=C1OC(CCl)CC1[N+](=O)[O-] + Cl (hydrogen chloride)	-26.4
CC1CC([N+](=O)[O-])C(=O)O1 + ClCl (chlorine) -> CC1(Cl)CC([N+](=O)[O-])C(=O)O1 + Cl (hydrogen chloride)	-31.3
Nc1ccc(Br)c(C(=O)O)c1 + O[N+](=O)[O-] (nitric acid) -> Nc1ccc(Br)c(C(=O)O)c1[N+](=O)[O-] + O (water)	-26.3
Nc1ccc(Br)c(C(=O)O)c1 + CO (methanol) -> COC(=O)c1cc(N)ccc1Br + O (water)	-5.3
Nc1ccc(Br)c(C(=O)O)c1 + CN (methylamine) -> CNC(=O)c1cc(N)ccc1Br + O (water)	-9.2
Nc1ccc(Br)c(C(=O)O)c1 -> Nc1ccc(Br)cc1 + O=C=O (carbon dioxide)	-9.5
Nc1ccc(Br)c(C(=O)O)c1 + C (methane) -> Cc1cc(N)ccc1Br + O=CO (formic acid)	3.6
Nc1ccc(Br)c(C(=O)O)c1 + O[N+](=O)[O-] (nitric acid) -> Nc1cc(C(=O)O)c(Br)c([N+](=O)[O-])c1 + O (water)	-22.4
Nc1ccc(Br)c(C(=O)O)c1 + ClCl (chlorine) -> Nc1ccc(Br)c(C(=O)O)c1Cl + Cl (hydrogen chloride)	-27.5
Nc1ccc(Br)c(C(=O)O)c1 + ClCl (chlorine) -> Nc1cc(Cl)c(Br)c(C(=O)O)c1 + Cl (hydrogen chloride)	-26.5
NS(=O)(=O)c1[nH]ncc1CNc1ccc2ccccc2c1 + O[N+](=O)[O-] (nitric acid) -> NS(=O)(=O)c1[nH]ncc1CNc1ccc2ccc([N+](=O)[O-])cc2c1 + O (water)	-29.8
NS(=O)(=O)c1[nH]ncc1CNc1ccc2ccccc2c1 + O[N+](=O)[O-] (nitric acid) -> NS(=O)(=O)c1[nH]ncc1CNc1ccc2cc([N+](=O)[O-])ccc2c1 + O (water)	-31.4
NS(=O)(=O)c1[nH]ncc1CNc1ccc2ccccc2c1 + C (methane) -> CNc1ccc2ccccc2c1 + Cc1cn[nH]c1S(N)(=O)=O	6.3
NS(=O)(=O)c1[nH]ncc1CNc1ccc2ccccc2c1 + ClCl (chlorine) -> NS(=O)(=O)c1[nH]ncc1CNc1ccc2c(Cl)cccc2c1 + Cl (hydrogen chloride)	-27.9
NS(=O)(=O)c1[nH]ncc1CNc1ccc2ccccc2c1 + ClCl (chlorine) -> NS(=O)(=O)c1[nH]ncc1C(Cl)Nc1ccc2ccccc2c1 + Cl (hydrogen chloride)	-34.3
NS(=O)(=O)c1[nH]ncc1CNc1ccc2ccccc2c1 + ClCl (chlorine) -> NS(=O)(=O)c1[nH]ncc1CNc1cc(Cl)c2ccccc2c1 + Cl (hydrogen chloride)	-29.6
C=C(C)C=C(O)CC + C=CC=C (1,3-butadiene) -> CCC(O)=CC1(C)CC=CCC1	-32.9
C=C(C)C=C(O)CC + ClCl (chlorine) -> C=C(C)C=C(O)C(C)Cl + Cl (hydrogen chloride)	-29.2
C=C(C)C=C(O)CC + [H][H] (hydrogen) -> CCC(O)=CC(C)C	-24.6
C=C(C)C=C(O)CC + Cl (hydrogen chloride) -> CCC(O)=CC(C)(C)Cl	-14.5
C=C(C)C=C(O)CC + Cl (hydrogen chloride) -> CCC(O)=CC(C)CCl	-10.6
C=C(C)C=C(O)CC + C (methane) -> C=C(C)C=CO + CCC (propane)	7.2
C=C(C)C=C(O)CC + C=CC=C (1,3-butadiene) -> C=C(C)C1CC=CCC1(O)CC	-33.1
C=C(C)C=C(O)CC + O (water) -> CCC(O)=CC(C)CO	-6.0
O=C=C(CC1CO1)C(F)(F)F + C (methane) -> CC(F)(F)F + O=C=CCC1CO1	-1.9
O=C=C(CC1CO1)C(F)(F)F + ClCl (chlorine) -> O=C=C(CC1OC1Cl)C(F)(F)F + Cl (hydrogen chloride)	-30.5
O=C=C(CC1CO1)C(F)(F)F + O (water) -> O=C=C(CC(O)CO)C(F)(F)F	-22.8
O=C=C(CC1CO1)C(F)(F)F + C (methane) -> CC(=C=O)CC1CO1 + FC(F)F (fluoroform)	5.8
O=C=C(CC1CO1)C(F)(F)F + ClCl (chlorine) -> O=C=C(C(Cl)C1CO1)C(F)(F)F + Cl (hydrogen chloride)	-26.4
CC(=O)Nc1nc(C=O)cs1 + O (water) -> CC(=O)Nc1nc(C(O)O)cs1	-4.3
CC(=O)Nc1nc(C=O)cs1 + ClCl (chlorine) -> CC(=O)Nc1nc(C=O)c(Cl)s1 + Cl (hydrogen chloride)	-22.8
CC(=O)Nc1nc(C=O)cs1 + CN (methylamine) -> CN=Cc1csc(NC(C)=O)n1 + O (water)	-5.6
CC(=O)Nc1nc(C=O)cs1 + O[N+](=O)[O-] (nitric acid) -> CC(=O)Nc1nc(C=O)c([N+](=O)[O-])s1 + O (water)	-19.8
CC(=O)Nc1nc(C=O)cs1 + OO (hydrogen peroxide) -> CC(=O)Nc1nc(C(=O)O)cs1 + O (water)	-86.6
CC(=O)Nc1nc(C=O)cs1 + O (water) -> CC(=O)O (acetic acid) + Nc1nc(C=O)cs1	2.7
CC(=O)Nc1nc(C=O)cs1 + CO (methanol) -> COC(O)c1csc(NC(C)=O)n1	-9.2
CC(=O)Nc1nc(C=O)cs1 + C#N (hydrogen cyanide) -> CC(=O)Nc1nc(C(O)C#N)cs1	-10.7
Cc1cccc2ccc(S)cc12 + ClCl (chlorine) -> Sc1ccc2cccc(CCl)c2c1 + Cl (hydrogen chloride)	-27.1
Cc1cccc2ccc(S)cc12 + ClCl (chlorine) -> Cc1c(Cl)ccc2ccc(S)cc12 + Cl (hydrogen chloride)	-29.0
Cc1cccc2ccc(S)cc12 + O[N+](=O)[O-] (nitric acid) -> Cc1c([N+](=O)[O-])ccc2ccc(S)cc12 + O (water)	-27.1
Cc1cccc2ccc(S)cc12 + O[N+](=O)[O-] (nitric acid) -> Cc1cccc2ccc(S)c([N+](=O)[O-])c12 + O (water)	-22.1
Cc1cccc2ccc(S)cc12 + ClCl (chlorine) -> Cc1ccc(Cl)c2ccc(S)cc12 + Cl (hydrogen chloride)	-29.2
COC(=O)CN=C=O + C (methane) -> CN=C=O + COC(C)=O (methyl acetate)	2.5
COC(=O)CN=C=O + O (water) -> CO (methanol) + O=C=NCC(=O)O	5.4
COC(=O)CN=C=O + ClCl (chlorine) -> O=C=NCC(=O)OCCl + Cl (hydrogen chloride)	-25.7
COC(=O)CN=C=O + C (methane) -> CCN=C=O + COC=O (methyl formate)	7.8
COC(=O)CN=C=O + ClCl (chlorine) -> COC(=O)C(Cl)N=C=O + Cl (hydrogen chloride)	-25.3